## Tautomeric equilibria (computed, isolated molecules, 298.15 K, from a machine-learned potential, ±0.6 kcal/mol)

tautomer A: tautomer B | ΔH (A to B) (kcal/mol) | ΔG (A to B) (kcal/mol)
CS(=O)C(=O)CCC(=O)[Si](C)(C)C: CS(=O)C(O)=CCC(=O)[Si](C)(C)C | 9.4 | 9.0
CS(=O)C(=O)CCC(=O)[Si](C)(C)C: CS(=O)C(O)=CC=C(O)[Si](C)(C)C | 9.1 | 9.1
CS(=O)C(=O)CCC(=O)[Si](C)(C)C: CS(=O)C(=O)CC=C(O)[Si](C)(C)C | 1.6 | 1.6
CS(=O)C(=O)CCC(=O)c1ccc(N)cc1: CS(=O)C(=O)C=CC(O)=C1C=CC(N)=CC1 | 38.0 | 38.0
CS(=O)C(=O)CCC(=O)c1ccc(N)cc1: CS(=O)C(=O)C=CC(O)=C1C=CC(=N)CC1 | 36.5 | 36.7
CS(=O)C(=O)CCC(=O)c1ccc(N)cc1: CS(=O)C(=O)CC=C(O)C1=CCC(=N)C=C1 | 35.3 | 35.3
CS(=O)C(=O)CCC(=O)c1ccc(N)cc1: CS(=O)C(O)=CC=C(O)c1ccc(N)cc1 | 16.4 | 16.2
CS(=O)C(=O)CCC=O: CS(=O)C(O)=CCC=O | 8.8 | 8.6
CS(=O)C(=O)CCC=O: CS(=O)C(O)=CC=CO | 11.3 | 12.2
CS(=O)C(=O)CCC=O: CS(=O)C(=O)CC=CO | 4.8 | 5.4